Computed enthalpies of isomers (gas phase, 298.15 K)

C8H14N4O4S (±1.1 kJ/mol)

isomer,enthalpy above the lowest of these (kJ/mol)
CS(=O)(=O)[C@H]1CN[C@@H](COc2nc(N)no2)C1,0.0
CS(=O)(=O)[C@H]1CN[C@H](COc2nc(N)no2)C1,2.0

C6H11NO3 (±1.9 kJ/mol)

isomer,enthalpy above the lowest of these (kJ/mol)
NC(=O)[C@H]1CCC[C@H](O)O1,0.0
N[C@H]1CCC[C@@H](C(=O)O)O1,6.7
CN[C@H](CC(C)=O)C(=O)O,29.3
CC(C)N[C@H](C=O)C(=O)O,44.0
NC(=O)[C@H]1C[C@H](CO)CO1,52.0
CO[C@H]1C[C@@H](C(N)=O)CO1,58.3
C=CCN[C@H](CO)C(=O)O,113.1
O=C(O)[C@H](NCO)C1CC1,123.9
CC[C@H](N[C@H]1CO1)C(=O)O,136.9
C=CC[C@H](NOC)C(=O)O,259.7
CON[C@H](C(=O)O)C1CC1,290.2
C[C@H]1CCC[C@H]([N+](=O)[O-])O1,309.3

C10H17N5O2S2 (±1.2 kJ/mol)

isomer,enthalpy above the lowest of these (kJ/mol)
NN[C@]12CCc3c[nH]nc3[C@@H]1CS[C@H](S(N)(=O)=O)C2,0.0
NN[C@]12CCc3c[nH]nc3[C@H]1CS[C@H](S(N)(=O)=O)C2,4.2
NN[C@]12CCc3c[nH]nc3[C@@H]1CS[C@@H](S(N)(=O)=O)C2,11.5
NN[C@]12CCc3c[nH]nc3[C@H]1CS[C@@H](S(N)(=O)=O)C2,14.9

C13H12N2O2 (±3 kJ/mol)

isomer,enthalpy above the lowest of these (kJ/mol)
CC(=O)Nc1ccc2ccc(C(C)=O)cc2n1,0.0
CC[C@H]1C(=O)NC(=O)[C@@H]1c1ccc(C#N)cc1,15.3
CC(=O)Cc1nccc(Oc2ccccc2)n1,119.5
CC(=O)N/C=C\[C@H](C=O)c1ccc(C#N)cc1,147.0
C=C(CO/C=C/C(N)=O)c1ccc(C#N)cc1,204.5
O=[N+]([O-])c1ccc(CCc2ccncc2)cc1,358.7
CN(c1ccccc1)c1ccc([N+](=O)[O-])cc1,381.0
N#CC/C(=C\c1ccc([N+](=O)[O-])cc1)C1CC1,505.7

C7H5NO3 (±2 kJ/mol)

isomer,enthalpy above the lowest of these (kJ/mol)
O=Cc1cncc(C(=O)O)c1,0.0
O=Cc1ccncc1C(=O)O,15.1
O=Cc1cnccc1C(=O)O,17.7
CC#Cc1cc(C(=O)O)no1,262.9
C#Cc1cc(CC(=O)O)no1,270.2
C#Cc1cc(OC(C)=O)no1,321.9

C14H18N4O2 (±1.3 kJ/mol)

isomer,enthalpy above the lowest of these (kJ/mol)
NC(=O)/C(=C\c1cccnn1)N1CCCC[C@H](C=O)C1,0.0
NC(=O)/C(=C/c1cccnn1)N1CCCC[C@H](C=O)C1,13.6